Electron affinities of radicals (calculated, isolated molecules, 298.15 K, from a machine-learned potential, ±2 kJ/mol)

radical: anion; electron affinity (kJ/mol)
C[C](O)C(=O)OCc1ccccc1: C[C-](O)C(=O)OCc1ccccc1; 123
[CH2]C(=O)C1CCCC(C=O)O1: [CH2-]C(=O)C1CCCC(C=O)O1; 199
CC([O])C(=O)OCc1ccccc1: CC([O-])C(=O)OCc1ccccc1; 232
CCC=CC(=O)[CH]C(=O)OC: CCC=CC(=O)[CH-]C(=O)OC; 272